Calculated geometry and vibrations of C[S@@](=O)C/C(=N\O)[Si](C)(C)C, C6H15NO2SSi (isolated molecules, Å, at the energy minimum)

26
C6H15NO2SSi
Si -0.04 1.06 -0.81
H 2.25 -0.68 0.39
H 1.54 -0.24 -2.18
H -2.43 0.47 -0.85
C 1.42 0.82 -1.94
O 0.41 -2.28 -1.12
H 1.64 -1.10 2.01
S 0.84 -2.53 0.28
H -1.87 0.91 -2.46
H 2.34 1.18 -1.49
N -0.42 0.54 1.79
H -1.32 -1.91 1.06
H -0.39 -2.79 2.30
H -0.75 0.30 3.61
C 1.36 -0.92 0.97
H 1.27 1.37 -2.87
C 0.32 0.15 0.82
C -1.60 0.37 -1.55
O -0.17 -0.15 3.00
C -0.26 2.86 -0.39
H -1.09 -3.68 0.92
C -0.65 -2.74 1.25
H 0.64 3.28 0.06
H -1.47 -0.69 -1.79
H -0.49 3.44 -1.29
H -1.08 2.99 0.32

Harmonic vibrations (cm^-1): 43, 63, 96, 121, 134, 148, 157, 178, 186, 190, 198, 205, 223, 245, 288, 302, 321, 367, 395, 420, 457, 565, 635, 687, 688, 704, 708, 719, 752, 773, 781, 865, 871, 875, 877, 915, 959, 992, 1088, 1127, 1206, 1252, 1282, 1285, 1292, 1338, 1365, 1443, 1450, 1454, 1463, 1463, 1467, 1472, 1476, 1486, 1635, 3025, 3027, 3030, 3047, 3067, 3104, 3108, 3111, 3123, 3125, 3130, 3134, 3154, 3162, 3838
Zero-point energy: 130.6 kcal/mol
Entropy at 298.15 K (vibrations below 60 cm^-1 counted as 60): 517.8 J/(mol K)
Rotational constants (GHz): 1.050, 0.676, 0.519